**Bond strengths of CC(C)(C)C(CC1CCC1)N=O (computed, isolated molecules, 298.15 K, some bonds left out, machine-learned potential, ±0.5 kcal/mol)**

bond,radicals formed,bond dissociation enthalpy (kcal/mol)
C-C,tert-butyl radical (C[C](C)C) + O=N[CH]CC1CCC1,55.8
C-C,CC(C)(C)[CH]N=O + [CH2]C1CCC1,58.3
C-N,CC(C)(C)[CH]CC1CCC1 + [N]=O,40.5
C-H,[CH2]C(C)(C)C(CC1CCC1)N=O + hydrogen atom ([H]),102.2
C-H,CC(C)(C)[C](CC1CCC1)N=O + hydrogen atom ([H]),67.2
C-H,CC(C)(C)C(C[C]1CCC1)N=O + hydrogen atom ([H]),98.5
C-H,CC(C)(C)C(CC1[CH]CC1)N=O + hydrogen atom ([H]),100.7
C-H,CC(C)(C)C(CC1C[CH]C1)N=O + hydrogen atom ([H]),100.0